## Proton affinities (computed, isolated molecules, 298.15 K, machine-learned potential, ±0.02 eV)

### O=C(O)c1nnc(F)s1

ion formed	atom	proton affinity (eV)
O=C(O)c1[nH+]nc(F)s1	N	8.664
O=C(O)c1n[nH+]c(F)s1	N	8.525
OC(=[OH+])c1nnc(F)s1	O	8.037
O=C([OH2+])c1nnc(F)s1	O	7.199

### CCOCC(C)(C)C

ion formed	atom	proton affinity (eV)
CC[OH+]CC(C)(C)C	O	8.679

### CC(=O)NC=CCC=O

ion formed	atom	proton affinity (eV)
CC(=[OH+])NC=CCC=O	O	9.409

### NCNS(=O)(=O)CO

ion formed	atom	proton affinity (eV)
[NH3+]CNS(=O)(=O)CO	N	9.356

### COC(=O)C1CC1C=O

ion formed	atom	proton affinity (eV)
COC(=[OH+])C1CC1C=O	O	8.587

### C#CC1CCCNCC1

ion formed	atom	proton affinity (eV)
C#CC1CCC[NH2+]CC1	N	9.909

### OCc1cncc(F)c1

ion formed	atom	proton affinity (eV)
OCc1c[nH+]cc(F)c1	N	9.564
[OH2+]Cc1cncc(F)c1	O	7.872